# Isomers of C8H7NO4, computed (isolated molecules, 298.15 K, ±2 kJ/mol)

isomer	enthalpy above the lowest of these (kJ/mol)
COC(=O)c1oc(C#N)cc1OC	218
O=Cc1cccc([N+](=O)[O-])c1CO	372
COC(=O)c1cncc(C(=O)O)c1	0